Conformers (calculated, gas phase, atoms numbered as in the SMILES, hydrogens last, ±0.1 kcal/mol)

CSCC(=O)/C=C\CC(=O)O:

conformer: shape | ΔE (kcal/mol)
- 1: C1-S2-C3-C4 -67°; S2-C3-C4-O5 100°; C3-C4-C6-C7 -157°; C6-C7-C8-C9 -93°; C7-C8-C9-O10 -102°; hydrogen bond O11-H···O5 1.76 Å | 0.00
- 2: C1-S2-C3-C4 68°; S2-C3-C4-O5 -104°; C3-C4-C6-C7 -156°; C6-C7-C8-C9 -94°; C7-C8-C9-O10 -101°; hydrogen bond O11-H···O5 1.77 Å | 0.53
- 3: C1-S2-C3-C4 65°; S2-C3-C4-O5 -102°; C3-C4-C6-C7 175°; C6-C7-C8-C9 -174°; C7-C8-C9-O10 -3° | 0.60
- 4: C1-S2-C3-C4 -59°; S2-C3-C4-O5 113°; C3-C4-C6-C7 174°; C6-C7-C8-C9 -64°; C7-C8-C9-O10 -13° | 0.63

CSCC(=O)/C=C/CC(C)(C)C:

- 1: C1-S2-C3-C4 64°; S2-C3-C4-O5 -105°; C3-C4-C6-C7 -179°; C6-C7-C8-C9 -111°; C7-C8-C9-C10 63° | 0.00
- 2: C1-S2-C3-C4 65°; S2-C3-C4-O5 -103°; C3-C4-C6-C7 178°; C6-C7-C8-C9 -116°; C7-C8-C9-C10 63° | 0.02
- 3: C1-S2-C3-C4 -65°; S2-C3-C4-O5 104°; C3-C4-C6-C7 -177°; C6-C7-C8-C9 -115°; C7-C8-C9-C10 62° | 0.15
- 4: C1-S2-C3-C4 -63°; S2-C3-C4-O5 107°; C3-C4-C6-C7 -179°; C6-C7-C8-C9 -115°; C7-C8-C9-C10 -178° | 0.16
- 5: C1-S2-C3-C4 66°; S2-C3-C4-O5 -97°; C3-C4-C6-C7 -2°; C6-C7-C8-C9 -118°; C7-C8-C9-C10 -60° | 0.59

CSCC(=O)/C=C\CC(C)(C)C:

- 1: C1-S2-C3-C4 66°; S2-C3-C4-O5 -102°; C3-C4-C6-C7 -177°; C6-C7-C8-C9 101°; C7-C8-C9-C10 176° | 0.00
- 2: C1-S2-C3-C4 64°; S2-C3-C4-O5 -104°; C3-C4-C6-C7 177°; C6-C7-C8-C9 103°; C7-C8-C9-C10 177° | 0.02
- 3: C1-S2-C3-C4 -64°; S2-C3-C4-O5 105°; C3-C4-C6-C7 176°; C6-C7-C8-C9 105°; C7-C8-C9-C10 176° | 0.53

CSCC(=O)/C=C/CC(C)C:

- 1: C1-S2-C3-C4 63°; S2-C3-C4-O5 -104°; C3-C4-C6-C7 -177°; C6-C7-C8-C9 -115°; C7-C8-C9-C10 -173° | 0.00
- 2: C1-S2-C3-C4 66°; S2-C3-C4-O5 -98°; C3-C4-C6-C7 0°; C6-C7-C8-C9 118°; C7-C8-C9-C10 175° | 0.16
- 3: C1-S2-C3-C4 65°; S2-C3-C4-O5 -103°; C3-C4-C6-C7 177°; C6-C7-C8-C9 -113°; C7-C8-C9-C10 -60° | 0.51
- 4: C1-S2-C3-C4 -64°; S2-C3-C4-O5 103°; C3-C4-C6-C7 -177°; C6-C7-C8-C9 -111°; C7-C8-C9-C10 175° | 0.56
- 5: C1-S2-C3-C4 65°; S2-C3-C4-O5 -104°; C3-C4-C6-C7 179°; C6-C7-C8-C9 -115°; C7-C8-C9-C10 65° | 0.65

CSCC(=O)/C=C\CC(C)C:

- 1: C1-S2-C3-C4 66°; S2-C3-C4-O5 -102°; C3-C4-C6-C7 -175°; C6-C7-C8-C9 103°; C7-C8-C9-C10 -67° | 0.00
- 2: C1-S2-C3-C4 64°; S2-C3-C4-O5 -102°; C3-C4-C6-C7 174°; C6-C7-C8-C9 106°; C7-C8-C9-C10 172° | 0.03
- 3: C1-S2-C3-C4 -66°; S2-C3-C4-O5 101°; C3-C4-C6-C7 -167°; C6-C7-C8-C9 -87°; C7-C8-C9-C10 176° | 0.20
- 4: C1-S2-C3-C4 64°; S2-C3-C4-O5 -104°; C3-C4-C6-C7 -174°; C6-C7-C8-C9 -107°; C7-C8-C9-C10 -171° | 0.48
- 5: C1-S2-C3-C4 -66°; S2-C3-C4-O5 102°; C3-C4-C6-C7 -164°; C6-C7-C8-C9 128°; C7-C8-C9-C10 173° | 0.54

CSCC(=O)/C=C/CC1CC1:

- 1: C1-S2-C3-C4 65°; S2-C3-C4-O5 -105°; C3-C4-C6-C7 177°; C6-C7-C8-C9 -4°; C7-C8-C9-C10 82° | 0.00
- 2: C1-S2-C3-C4 65°; S2-C3-C4-O5 -105°; C3-C4-C6-C7 179°; C6-C7-C8-C9 4°; C7-C8-C9-C10 -83° | 0.01
- 3: C1-S2-C3-C4 65°; S2-C3-C4-O5 -104°; C3-C4-C6-C7 179°; C6-C7-C8-C9 -119°; C7-C8-C9-C10 -81° | 0.24
- 4: C1-S2-C3-C4 -64°; S2-C3-C4-O5 103°; C3-C4-C6-C7 -175°; C6-C7-C8-C9 -119°; C7-C8-C9-C10 -82° | 0.28
- 5: C1-S2-C3-C4 66°; S2-C3-C4-O5 -96°; C3-C4-C6-C7 -1°; C6-C7-C8-C9 -122°; C7-C8-C9-C10 -152° | 0.50